Reaction enthalpies from bond strengths, calculated (isolated molecules, 298.15 K, bond dissociation enthalpies in kJ/mol, ±2 kJ/mol):

COC(=O)C(N)CN + CCl → CCN + COC(=O)C(N)Cl; broken C-C in COC(=O)C(N)CN 270.8, C-Cl in CCl 349.7; formed C-C in CCN 345.1, C-Cl in COC(=O)C(N)Cl 279.8; ΔH 620.5 - 624.9 = -4.4 kJ/mol

CCc1cnccc1O + ClCl → CCc1cnc(Cl)cc1O + Cl; broken C-H in CCc1cnccc1O 449.4, Cl-Cl in ClCl 242.0; formed C-Cl in CCc1cnc(Cl)cc1O 389.4, H-Cl in Cl 431.1; ΔH 691.4 - 820.5 = -129.1 kJ/mol

CC(CN)CCl + CCl → CCC(C)CCl + NCl; broken C-N in CC(CN)CCl 361.6, C-Cl in CCl 349.7; formed C-C in CCC(C)CCl 374.9, N-Cl in NCl 256.4; ΔH 711.3 - 631.3 = 80.0 kJ/mol

CC(C)C1=CCCC1 + C → CC(C)C + C1=CCCC1; broken C-C in CC(C)C1=CCCC1 431.8, C-H in C 438.0; formed C-C in CC(C)C 369.2, C-H in C1=CCCC1 476.2; ΔH 869.8 - 845.4 = 24.4 kJ/mol